Proton affinities, calculated (gas phase, 298.15 K, ±2 kJ/mol)

CCc1cccc(NC(=O)CC(C)=O)c1

ion formed                     atom  proton affinity (kJ/mol)
CCc1cccc(NC(=[OH+])CC(C)=O)c1  O     913.4

COCCCl

ion formed  atom  proton affinity (kJ/mol)
C[OH+]CCCl  O     805.0

CC(=O)CNC(=O)CF

ion formed           atom  proton affinity (kJ/mol)
CC(=O)CNC(=[OH+])CF  O     867.4

O=C(CCc1ccccc1)OCC1CC1

ion formed                  atom  proton affinity (kJ/mol)
[OH+]=C(CCc1ccccc1)OCC1CC1  O     878.5
O=C(CCc1ccccc1)[OH+]CC1CC1  O     815.2

CSc1ccc(C(C)(C)C)[nH]1

ion formed                  atom  proton affinity (kJ/mol)
C[SH+]c1ccc(C(C)(C)C)[nH]1  S     849.0

CSc1ccc(N(C)C)cn1

ion formed             atom  proton affinity (kJ/mol)
CSc1ccc(N(C)C)c[nH+]1  N     972.3
CSc1ccc([NH+](C)C)cn1  N     931.5
C[SH+]c1ccc(N(C)C)cn1  S     882.4

CC(=O)OCC(O)(O)CC#N

ion formed               atom  proton affinity (kJ/mol)
CC(=[OH+])OCC(O)(O)CC#N  O     830.9
CC(=O)OCC(O)(O)CC#[NH+]  N     803.4
CC(=O)[OH+]CC(O)(O)CC#N  O     752.8

CCC(CC(=O)Oc1ccccc1)C12CCCCC1CC2

ion formed                            atom  proton affinity (kJ/mol)
CCC(CC(=[OH+])Oc1ccccc1)C12CCCCC1CC2  O     862.8

N#CCCC=CC(F)(F)F

ion formed            atom  proton affinity (kJ/mol)
[NH+]#CCCC=CC(F)(F)F  N     782.1